Calculated positions (Å) and forces (meV/Å, ±9), distorted molecules. Atoms in the order of the SMILES, hydrogens last

C=C(C)c1cccc(OP(=O)(O)O)c1

Energy above the relaxed shape: 816 meV

atom  x (Å)   y (Å)   z (Å)   Fx (meV/Å)  Fy (meV/Å)  Fz (meV/Å)
C1    0.306   -0.610  2.799   -29         -35         40
C2    -0.607  -1.143  1.977   -17         -16         -43
C3    -1.597  -2.157  2.476   10          30          19
C4    -0.662  -0.776  0.543   53          75          43
C5    -1.214  -1.644  -0.403  -15         -49         46
C6    -1.236  -1.309  -1.753  -38         3           -99
C7    -0.715  -0.100  -2.190  -332        -812        130
C8    -0.186  0.763   -1.243  -2354       -6560       2421
O9    0.221   1.854   -1.638  5097        9473        -3091
P10   1.774   2.427   -1.445  -1186       -1122       213
O11   2.238   2.521   -0.068  -127        128         -139
O12   1.823   3.773   -2.261  -489        -503        -2
O13   2.563   1.400   -2.347  -257        177         -57
C14   -0.162  0.456   0.104   -251        -786        406
H15   1.054   0.087   2.452   14          10          -9
H16   0.326   -0.882  3.845   4           7           0
H17   -2.615  -1.880  2.202   4           -4          0
H18   -1.401  -3.142  2.052   -1          -8          -9
H19   -1.537  -2.242  3.559   -3          -12         13
H20   -1.621  -2.593  -0.090  -11         -25         5
H21   -1.661  -1.998  -2.469  -10         -33         6
H22   -0.717  0.184   -3.232  7           31          26
H23   1.932   4.523   -1.670  -74         10          61
H24   3.401   1.159   -1.945  15          -5          37
H25   0.239   1.177   0.800   -8          26          -18

N#CCOC(=O)/C=C/[C@H]1CO1

Energy above the relaxed shape: 1274 meV

atom  x (Å)   y (Å)   z (Å)   Fx (meV/Å)  Fy (meV/Å)  Fz (meV/Å)
N1    -4.455  0.965   -0.021  -1672       1954        1364
C2    -3.792  0.220   -0.556  1220        -1369       -910
C3    -2.998  -0.779  -1.225  -675        -2228       -1248
O4    -1.760  -1.012  -0.601  203         587         337
C5    -0.852  -0.006  -0.830  1921        -2995       1893
O6    -1.054  0.871   -1.597  192         1096        -288
C7    0.454   -0.426  0.002   -925        7030        -5263
C8    1.486   0.489   -0.238  -3415       -2942       893
C9    2.668   0.265   0.474   4832        1407        1737
C10   2.737   0.390   2.050   1585        -47         -2736
O11   2.794   -0.851  1.290   -338        -93         1181
H12   -2.831  -0.469  -2.285  -339        -401        785
H13   -3.546  -1.796  -1.147  793         1767        -390
H14   0.378   -1.259  0.551   246         -2706       2023
H15   1.423   1.338   -0.892  -425        41          -191
H16   3.656   0.533   -0.072  -1638       -328        983
H17   1.821   0.636   2.532   -582        -191        310
H18   3.695   0.745   2.504   -984        -583        -479

C=C(C)/C=N\C(=O)CCF

Energy above the relaxed shape: 580 meV

atom  x (Å)   y (Å)   z (Å)   Fx (meV/Å)  Fy (meV/Å)  Fz (meV/Å)
C1    -1.629  -1.599  -2.299  -3059       -1649       -3882
C2    -0.908  -1.072  -1.389  3997        2555        2623
C3    0.255   -0.099  -1.695  -2534       1189        923
C4    -1.141  -1.452  0.013   -1882       -1437       -725
N5    -0.588  -1.148  1.096   1412        282         598
C6    0.613   -0.405  1.240   -4669       2540        1392
O7    1.683   -0.803  1.038   3602        -1478       -759
C8    0.302   0.969   1.953   795         -512        -1277
C9    1.442   1.969   1.686   -3075       536         292
F10   1.323   2.413   0.369   268         -77         161
H11   -1.537  -1.339  -3.385  83          -308        1211
H12   -2.450  -2.290  -2.056  444         298         -87
H13   0.118   0.864   -1.095  257         -1248       -809
H14   1.176   -0.518  -1.428  1331        -604        390
H15   0.245   0.154   -2.740  23          101         -388
H16   -2.003  -2.162  0.104   532         628         1
H17   0.225   0.740   3.006   -24         35          347
H18   -0.662  1.358   1.601   286         -73         147
H19   1.267   2.842   2.341   565         -362        -316
H20   2.352   1.480   1.819   1651        -413        159

CS(=O)(=O)C(=S)Cc1ccco1

Energy above the relaxed shape: 1149 meV

atom  x (Å)   y (Å)   z (Å)   Fx (meV/Å)  Fy (meV/Å)  Fz (meV/Å)
C1    -2.843  0.023   1.762   -1878       -982        58
S2    -1.127  -0.327  1.828   521         514         -179
O3    -0.679  -0.120  3.167   81          291         579
O4    -0.832  -1.592  1.230   -254        -182        -453
C5    -0.317  0.999   0.822   34          -3513       1875
S6    -1.110  2.182   0.285   -2103       3425        -1481
C7    1.076   0.672   0.636   2427        -2227       -873
C8    1.333   0.055   -0.742  -517        4248        1851
C9    1.325   -1.100  -1.318  -1219       -6472       3367
C10   1.581   -1.010  -2.679  89          1520        1424
C11   1.749   0.309   -2.817  451         2001        -4257
O12   1.557   0.998   -1.697  368         744         -26
H13   -3.092  1.017   2.228   356         -1126       -693
H14   -3.257  -0.132  0.713   666         523         1342
H15   -3.288  -0.827  2.397   689         1301        -771
H16   1.700   1.543   0.697   218         462         111
H17   1.461   -0.096  1.338   -443        602         31
H18   1.096   -2.013  -0.639  488         1403        -1711
H19   1.702   -1.803  -3.299  254         -1713       -1977
H20   1.942   0.906   -3.771  -226        -817        1785

COCN(C)C(=O)CC(=O)O

Energy above the relaxed shape: 1668 meV

atom  x (Å)   y (Å)   z (Å)   Fx (meV/Å)  Fy (meV/Å)  Fz (meV/Å)
C1    -0.556  -1.839  2.076   -2157       -1121       -45
O2    -0.719  -0.493  2.563   -1          -943        -1610
C3    -1.160  0.357   1.505   -2828       -401        1128
N4    -0.128  0.540   0.521   1469        3389        4630
C5    1.018   1.423   0.996   416         -3780       -972
C6    -0.233  0.103   -0.662  -2208       -1983       -5255
O7    -1.227  -0.625  -1.004  1949        1026        16
C8    0.861   0.525   -1.717  -787        -1781       1856
C9    0.564   0.181   -3.135  3868        2344        -6529
O10   1.389   0.657   -4.082  -4009       -2283       5082
O11   -0.451  -0.580  -3.509  1109        740         193
H12   -0.278  -2.494  2.907   -19         423         -123
H13   -1.511  -2.259  1.595   705         826         1131
H14   0.093   -2.021  1.242   1154        743         -220
H15   -2.165  0.006   0.994   2314        227         844
H16   -1.473  1.266   2.091   914         -320        -1092
H17   0.939   2.398   0.685   -613        2270        -636
H18   1.945   1.006   0.531   -635        363         706
H19   1.056   1.322   2.061   78          4           405
H20   1.099   1.575   -1.612  321         -50         -141
H21   1.695   -0.153  -1.420  -25         879         -353
H22   -0.922  -0.739  -2.684  -1018       -569        981

C=C[C@H](S/C=C/CO)C(=C)C

Energy above the relaxed shape: 1844 meV

atom  x (Å)   y (Å)   z (Å)   Fx (meV/Å)  Fy (meV/Å)  Fz (meV/Å)
C1    0.562   2.656   -1.278  -810        -8033       -1488
C2    1.018   1.398   -1.758  -990        2475        755
C3    0.278   0.067   -1.789  1103        -30         2629
S4    -1.362  0.169   -1.026  -960        -329        -2371
C5    -1.007  0.418   0.565   -2154       20          5427
C6    -1.988  0.446   1.619   1205        -656        -5459
C7    -1.666  0.603   2.997   2343        3082        1786
O8    -2.028  -0.421  3.826   493         -3351       -2
C9    1.094   -1.151  -1.094  -1076       3747        -2001
C10   2.130   -0.833  -0.328  -1284       -2165       -768
C11   0.589   -2.442  -1.531  2489        -1903       -2343
H12   1.151   3.426   -1.420  2492        3876        -354
H13   -0.436  2.638   -0.934  -731        658         569
H14   1.994   1.317   -2.227  98          225         138
H15   0.055   -0.201  -2.788  -112        -346        -1149
H16   0.028   0.454   0.862   274         205         16
H17   -3.042  0.287   1.317   633         186         324
H18   -0.542  0.843   3.115   -1356       -299        -301
H19   -2.176  1.480   3.441   151         -159        -360
H20   -1.571  -1.227  3.443   -998        1204        920
H21   2.640   -1.633  0.101   1054        -1104       827
H22   2.448   0.118   -0.140  583         2332        411
H23   1.299   -3.219  -1.105  -1392       444         -395
H24   -0.439  -2.540  -1.284  -800        -540        316
H25   0.683   -2.568  -2.745  -256        462         2876

CN(C)c1cccc(OC(F)(F)F)c1

Energy above the relaxed shape: 1077 meV

atom  x (Å)   y (Å)   z (Å)   Fx (meV/Å)  Fy (meV/Å)  Fz (meV/Å)
C1    1.319   0.705   2.234   32          89          88
N2    0.515   1.410   1.257   9           -18         14
C3    0.766   2.831   1.134   41          -6          27
C4    0.132   0.719   0.120   127         -91         301
C5    -0.346  1.388   -1.022  -28         -73         -41
C6    -0.774  0.681   -2.135  14          23          -12
C7    -0.734  -0.708  -2.172  -3          103         1
C8    -0.246  -1.352  -1.051  129         -359        292
O9    -0.112  -2.750  -1.076  -7          10          -65
C10   -1.167  -3.454  -0.629  2           35          29
F11   -0.868  -4.737  -0.734  5           -8          -2
F12   -2.276  -3.221  -1.333  -15         0           -9
F13   -1.457  -3.193  0.647   -15         -22         -10
C14   0.194   -0.683  0.076   1511        -2282       3234
H15   2.261   0.333   1.814   -14         -10         7
H16   0.769   -0.137  2.648   22          58          26
H17   1.548   1.384   3.051   -14         17          -17
H18   1.040   3.221   2.111   -5          -6          -24
H19   -0.132  3.353   0.812   -24         12          -4
H20   1.573   3.058   0.427   -4          4           -1
H21   -0.387  2.465   -1.046  7           -17         19
H22   -1.136  1.227   -2.995  -3          -9          4
H23   -1.053  -1.273  -3.034  3           -17         13
H24   0.689   -1.441  1.145   -1771       2568        -3869

Fc1ccc(-c2ccc(C(F)(F)F)cc2)o1

Energy above the relaxed shape: 2280 meV

atom  x (Å)   y (Å)   z (Å)   Fx (meV/Å)  Fy (meV/Å)  Fz (meV/Å)
F1    -1.497  4.665   0.447   -1543       4110        -2308
C2    -1.100  3.651   0.998   2594        -6271       3465
C3    -0.911  3.316   2.336   849         -2475       -2441
C4    -0.402  1.855   2.292   -1957       3781        -4408
C5    -0.417  1.477   0.931   -556        4909        1884
C6    -0.075  0.408   0.130   841         -4511       1569
C7    -0.203  0.311   -1.253  915         -992        240
C8    0.180   -0.941  -1.887  -1679       4542        236
C9    0.585   -1.981  -1.204  680         -2948       2352
C10   0.853   -3.311  -1.949  3834        5476        2706
F11   1.379   -3.046  -3.128  -39         -378        -1359
F12   1.773   -3.913  -1.225  1805        -1410       539
F13   -0.110  -4.060  -1.994  -4966       -3540       -1212
C14   0.698   -1.953  0.223   -922        1171        1449
C15   0.317   -0.764  0.968   662         -1775       -7573
O16   -0.755  2.604   0.139   -854        1019        1818
H17   -1.056  3.936   3.195   -71         80          113
H18   -0.224  1.306   3.120   626         -1745       2202
H19   -0.511  1.216   -1.783  92          -641        -99
H20   0.089   -1.033  -2.915  -169        94          -1802
H21   0.986   -2.884  0.772   -208        1070        -572
H22   0.401   -0.814  1.969   64          433         3201